Conformers (computed, isolated molecules, atoms numbered as in the SMILES, hydrogens last, ±0.1 kcal/mol)

CCSSCC(F)F:

conformer: shape | energy above the lowest (kcal/mol)
1: C1-C2-S3-S4 -66°; C2-S3-S4-C5 -86°; S3-S4-C5-C6 -71°; S4-C5-C6-F7 -69° | 0.00
2: C1-C2-S3-S4 64°; C2-S3-S4-C5 -94°; S3-S4-C5-C6 -71°; S4-C5-C6-F7 -68° | 0.19
3: C1-C2-S3-S4 179°; C2-S3-S4-C5 85°; S3-S4-C5-C6 72°; S4-C5-C6-F7 -174° | 0.55
4: C1-C2-S3-S4 -58°; C2-S3-S4-C5 -91°; S3-S4-C5-C6 97°; S4-C5-C6-F7 58° | 0.89
5: C1-C2-S3-S4 178°; C2-S3-S4-C5 97°; S3-S4-C5-C6 -63°; S4-C5-C6-F7 -62° | 0.91

16
CCSSCC(F)F conformer 1, 0.00 kcal/mol
C 1.3373 0.6169 2.4340
C 1.6091 0.4128 0.9570
S 0.5121 1.3766 -0.1242
S -1.3125 0.5486 0.2249
C -1.3259 -0.8372 -0.9404
C -1.4520 -0.3844 -2.3711
F -2.6848 0.1329 -2.5940
F -1.3179 -1.4629 -3.1918
H 2.0272 0.0196 3.0300
H 1.4581 1.6635 2.7062
H 0.3219 0.3123 2.6811
H 2.6063 0.7615 0.6831
H 1.5389 -0.6370 0.6741
H -2.1887 -1.4537 -0.6871
H -0.4197 -1.4277 -0.8247
H -0.7092 0.3580 -2.6568

16
CCSSCC(F)F conformer 2, 0.19 kcal/mol
C 0.7650 0.7482 1.8953
C 1.8241 1.0652 0.8588
S 1.6123 0.2099 -0.7298
S -0.1389 0.9619 -1.4410
C -1.3614 -0.2484 -0.8736
C -1.2623 -1.5573 -1.6119
F -1.6397 -1.4001 -2.9040
F -2.1266 -2.4471 -1.0495
H 0.7139 -0.3224 2.0881
H -0.2122 1.0925 1.5598
H 0.9923 1.2582 2.8314
H 2.8118 0.7356 1.1870
H 1.8780 2.1337 0.6588
H -1.2495 -0.4260 0.1926
H -2.3420 0.1882 -1.0674
H -0.2646 -1.9921 -1.5946

16
CCSSCC(F)F conformer 3, 0.55 kcal/mol
C -1.2547 1.7268 -2.1022
C -0.1199 1.4317 -1.1352
S 0.2932 -0.3340 -1.2632
S 1.8226 -0.5336 0.0605
C 0.9412 -0.7907 1.6207
C 0.2902 -2.1464 1.6987
F -0.4595 -2.2140 2.8339
F 1.2335 -3.1155 1.7882
H -0.9625 1.4987 -3.1261
H -1.5233 2.7804 -2.0512
H -2.1380 1.1379 -1.8601
H -0.4113 1.6495 -0.1090
H 0.7723 2.0053 -1.3762
H 0.1890 -0.0167 1.7540
H 1.6809 -0.7103 2.4176
H -0.3535 -2.3690 0.8498

16
CCSSCC(F)F conformer 4, 0.89 kcal/mol
C -0.0427 0.8421 -2.3278
C -0.4011 1.5138 -1.0178
S 0.9974 1.6714 0.1313
S 1.6566 -0.2265 0.4206
C 0.7331 -0.8005 1.8728
C -0.4895 -1.6206 1.5545
F -0.1535 -2.7093 0.8188
F -1.3848 -0.9059 0.8237
H -0.9107 0.8200 -2.9864
H 0.7636 1.3746 -2.8292
H 0.2770 -0.1837 -2.1549
H -0.6969 2.5534 -1.1728
H -1.2137 1.0014 -0.5106
H 0.4523 0.0627 2.4729
H 1.4133 -1.4254 2.4516
H -1.0003 -1.9677 2.4531

CCSSC[C@@H]1CO1:

1: C1-C2-S3-S4 61°; C2-S3-S4-C5 88°; S3-S4-C5-C6 -85°; S4-C5-C6-C7 151° | 0.00
2: C1-C2-S3-S4 66°; C2-S3-S4-C5 87°; S3-S4-C5-C6 70°; S4-C5-C6-C7 -98° | 0.10
3: C1-C2-S3-S4 -67°; C2-S3-S4-C5 95°; S3-S4-C5-C6 64°; S4-C5-C6-C7 -99° | 0.23
4: C1-C2-S3-S4 -180°; C2-S3-S4-C5 -92°; S3-S4-C5-C6 69°; S4-C5-C6-C7 -99° | 0.37
5: C1-C2-S3-S4 179°; C2-S3-S4-C5 86°; S3-S4-C5-C6 70°; S4-C5-C6-C7 -97° | 0.66

18
CCSSC[C@@H]1CO1 conformer 1, 0.00 kcal/mol
C -1.9746 -0.6161 1.9329
C -1.4951 0.6423 1.2378
S 0.1178 1.2332 1.8279
S 1.4072 -0.2787 1.4140
C 1.9573 0.0550 -0.2874
C 1.0392 -0.4844 -1.3387
C 0.9301 0.1577 -2.6485
O -0.0980 0.3156 -1.6658
H -1.2865 -1.4394 1.7485
H -2.0445 -0.4639 3.0085
H -2.9566 -0.9027 1.5563
H -1.4426 0.5240 0.1582
H -2.1525 1.4876 1.4529
H 2.0917 1.1292 -0.4035
H 2.9302 -0.4354 -0.3660
H 0.8196 -1.5446 -1.2700
H 1.5077 1.0520 -2.8457
H 0.6496 -0.4313 -3.5115

18
CCSSC[C@@H]1CO1 conformer 2, 0.10 kcal/mol
C -2.0829 2.3837 -0.4048
C -1.7381 1.1371 0.3854
S -1.3265 -0.2945 -0.6556
S 0.4072 0.2911 -1.5433
C 1.6709 -0.2103 -0.3407
C 1.8187 -1.6978 -0.2531
C 1.1546 -2.4580 0.7996
O 2.5577 -2.1754 0.8734
H -2.9425 2.2051 -1.0479
H -1.2429 2.6827 -1.0292
H -2.3170 3.2069 0.2700
H -0.9100 1.3108 1.0718
H -2.5889 0.7909 0.9751
H 1.4476 0.2112 0.6384
H 2.5935 0.2443 -0.7064
H 2.0485 -2.2013 -1.1856
H 0.9068 -3.4981 0.6341
H 0.5436 -1.9284 1.5188

18
CCSSC[C@@H]1CO1 conformer 3, 0.23 kcal/mol
C 1.3654 -0.5903 -1.8091
C 0.1673 -1.5044 -1.9714
S -1.1949 -1.1704 -0.8176
S -0.3991 -1.6606 0.9894
C 0.2149 -0.0834 1.6479
C -0.8869 0.8976 1.9061
C -1.1824 1.9584 0.9497
O -0.4594 2.2390 2.1542
H 2.1189 -0.8183 -2.5631
H 1.0771 0.4547 -1.9129
H 1.8216 -0.7314 -0.8304
H -0.2967 -1.3798 -2.9517
H 0.4492 -2.5504 -1.8660
H 0.7023 -0.3592 2.5854
H 0.9601 0.3495 0.9841
H -1.6820 0.5526 2.5577
H -0.5971 2.0174 0.0412
H -2.1781 2.3791 0.9063

18
CCSSC[C@@H]1CO1 conformer 4, 0.37 kcal/mol
C -1.3497 -2.1488 -1.3735
C -0.2524 -1.6717 -0.4365
S 0.9592 -0.7267 -1.4099
S 2.3447 -0.1774 -0.0292
C 1.7697 1.4531 0.5219
C 0.4950 1.3981 1.3057
C -0.7897 1.6849 0.6723
O -0.1510 2.6563 1.5067
H -0.9403 -2.7648 -2.1727
H -1.8722 -1.3072 -1.8263
H -2.0760 -2.7452 -0.8235
H -0.6495 -1.0283 0.3452
H 0.2665 -2.5080 0.0268
H 1.6615 2.1128 -0.3369
H 2.5826 1.8278 1.1474
H 0.5069 0.7571 2.1810
H -1.6969 1.2610 1.0844
H -0.8084 1.9271 -0.3828

CCSSCCC(=O)O:

1: C1-C2-S3-S4 -66°; C2-S3-S4-C5 -86°; S3-S4-C5-C6 -67°; S4-C5-C6-C7 180°; C5-C6-C7-O8 -4° | 0.00
2: C1-C2-S3-S4 -67°; C2-S3-S4-C5 -86°; S3-S4-C5-C6 -69°; S4-C5-C6-C7 -69°; C5-C6-C7-O8 -23° | 0.04
3: C1-C2-S3-S4 65°; C2-S3-S4-C5 -95°; S3-S4-C5-C6 -65°; S4-C5-C6-C7 -180°; C5-C6-C7-O8 -3° | 0.17
4: C1-C2-S3-S4 -64°; C2-S3-S4-C5 95°; S3-S4-C5-C6 68°; S4-C5-C6-C7 69°; C5-C6-C7-O8 26° | 0.27
5: C1-C2-S3-S4 -177°; C2-S3-S4-C5 -86°; S3-S4-C5-C6 -67°; S4-C5-C6-C7 178°; C5-C6-C7-O8 -3° | 0.55

19
CCSSCCC(=O)O conformer 1, 0.00 kcal/mol
C 1.3629 2.5686 -2.0948
C 0.7608 2.3130 -0.7276
S 1.6162 1.0120 0.2104
S 1.2483 -0.6538 -0.8954
C -0.3572 -1.2051 -0.2564
C -0.2775 -1.6789 1.1799
C -1.6144 -2.1257 1.6994
O -2.6585 -2.0599 1.1045
O -1.5192 -2.6245 2.9483
H 0.8093 3.3527 -2.6112
H 2.4031 2.8760 -2.0068
H 1.3216 1.6661 -2.7020
H 0.8437 3.1903 -0.0838
H -0.2944 2.0513 -0.7940
H -1.0865 -0.4056 -0.3677
H -0.6585 -2.0158 -0.9205
H 0.4289 -2.5025 1.2844
H 0.0849 -0.8776 1.8264
H -2.4134 -2.8807 3.2068

19
CCSSCCC(=O)O conformer 2, 0.04 kcal/mol
C -2.0923 2.8269 0.2753
C -2.1024 1.4709 -0.4021
S -1.5094 0.1246 0.6648
S 0.4601 0.5705 0.9039
C 1.2044 -0.2087 -0.5589
C 1.1582 -1.7213 -0.5035
C 2.0739 -2.2688 0.5575
O 3.0272 -1.6989 1.0186
O 1.7243 -3.5175 0.9209
H -1.0807 3.0926 0.5776
H -2.7244 2.8185 1.1611
H -2.4580 3.5943 -0.4071
H -1.5082 1.4720 -1.3153
H -3.1157 1.1643 -0.6679
H 2.2358 0.1433 -0.5671
H 0.7007 0.1646 -1.4483
H 0.1441 -2.0783 -0.3304
H 1.4879 -2.1474 -1.4549
H 2.3745 -3.8017 1.5757

19
CCSSCCC(=O)O conformer 3, 0.17 kcal/mol
C -2.6531 0.2249 -0.4730
C -2.1847 0.8437 -1.7745
S -0.3951 1.1392 -1.8723
S 0.3884 -0.7364 -1.8319
C 0.7770 -0.9944 -0.0784
C 1.8640 -0.0625 0.4158
C 2.1763 -0.2871 1.8680
O 1.6183 -1.0668 2.5955
O 3.1827 0.5060 2.2866
H -3.7381 0.1189 -0.4771
H -2.3679 0.8404 0.3787
H -2.2229 -0.7675 -0.3465
H -2.6109 1.8386 -1.9176
H -2.4684 0.2327 -2.6295
H 1.0997 -2.0346 -0.0187
H -0.1249 -0.8929 0.5189
H 2.7823 -0.1853 -0.1588
H 1.5605 0.9788 0.2938
H 3.3167 0.3043 3.2210

19
CCSSCCC(=O)O conformer 4, 0.27 kcal/mol
C 2.6147 1.2302 0.3629
C 1.6597 1.9725 1.2757
S 0.0446 1.1704 1.4963
S -0.7644 1.2196 -0.3689
C -0.3244 -0.4068 -1.0527
C -1.0366 -1.5446 -0.3503
C -2.5133 -1.5395 -0.6398
O -3.0268 -1.0804 -1.6256
O -3.2165 -2.1554 0.3294
H 2.2108 1.1788 -0.6473
H 2.7914 0.2175 0.7224
H 3.5701 1.7528 0.3127
H 1.4829 2.9869 0.9230
H 2.0498 2.0351 2.2933
H 0.7535 -0.5348 -1.0061
H -0.6335 -0.3536 -2.0967
H -0.6503 -2.5049 -0.7026
H -0.8719 -1.5096 0.7253
H -4.1402 -2.1342 0.0491

CCSSCCCl:

1: C1-C2-S3-S4 -66°; C2-S3-S4-C5 -86°; S3-S4-C5-C6 -71°; S4-C5-C6-Cl7 179° | 0.00
2: C1-C2-S3-S4 -65°; C2-S3-S4-C5 95°; S3-S4-C5-C6 68°; S4-C5-C6-Cl7 -180° | 0.14
3: C1-C2-S3-S4 -64°; C2-S3-S4-C5 -95°; S3-S4-C5-C6 59°; S4-C5-C6-Cl7 63° | 0.54
4: C1-C2-S3-S4 -178°; C2-S3-S4-C5 -86°; S3-S4-C5-C6 -69°; S4-C5-C6-Cl7 179° | 0.55
5: C1-C2-S3-S4 65°; C2-S3-S4-C5 97°; S3-S4-C5-C6 -67°; S4-C5-C6-Cl7 -178° | 0.56

16
CCSSCCCl conformer 1, 0.00 kcal/mol
C -0.6027 -2.5559 1.1100
C 0.0882 -1.2493 1.4454
S -0.9397 0.2163 1.1352
S -1.1405 0.2006 -0.8889
C 0.3454 1.0888 -1.4345
C 0.2599 2.5581 -1.0972
Cl 1.7546 3.3939 -1.6148
H 0.0576 -3.3975 1.3185
H -0.8685 -2.5849 0.0547
H -1.5120 -2.6723 1.6965
H 0.3175 -1.1794 2.5103
H 1.0239 -1.1350 0.8995
H 1.2268 0.6349 -0.9856
H 0.3943 0.9401 -2.5135
H 0.1651 2.7074 -0.0261
H -0.5698 3.0343 -1.6096

16
CCSSCCCl conformer 2, 0.14 kcal/mol
C -1.4422 0.2232 1.6058
C -0.2819 -0.5542 2.1936
S 1.2257 -0.5436 1.1814
S 0.6706 -1.5568 -0.4928
C 0.1841 -0.2400 -1.6454
C 1.3773 0.5858 -2.0633
Cl 0.8646 1.8743 -3.1932
H -2.2871 0.2142 2.2943
H -1.1626 1.2578 1.4136
H -1.7700 -0.2297 0.6715
H -0.5516 -1.5919 2.3816
H 0.0509 -0.1187 3.1377
H -0.5847 0.3841 -1.1969
H -0.2435 -0.7597 -2.5035
H 2.1177 -0.0193 -2.5770
H 1.8326 1.0748 -1.2075

16
CCSSCCCl conformer 3, 0.54 kcal/mol
C 0.6154 -0.9831 -2.2621
C 0.2264 0.3404 -1.6349
S 1.4343 0.9426 -0.4135
S 1.3675 -0.4631 1.0520
C 0.1898 0.2433 2.2378
C -1.1880 0.5319 1.6925
Cl -2.0205 -0.9466 1.1438
H -0.1319 -1.2849 -2.9962
H 1.5821 -0.9086 -2.7568
H 0.6746 -1.7589 -1.5004
H -0.7545 0.2795 -1.1676
H 0.2010 1.1415 -2.3759
H 0.6089 1.1692 2.6320
H 0.1408 -0.4880 3.0453
H -1.1324 1.2072 0.8430
H -1.8134 0.9776 2.4613

16
CCSSCCCl conformer 4, 0.55 kcal/mol
C 0.6073 -2.8158 -0.8523
C 0.9251 -1.5782 -0.0295
S 0.7626 -0.1181 -1.1005
S 1.2942 1.3999 0.1422
C -0.2690 1.8045 0.9709
C -1.2498 2.4379 0.0133
Cl -2.7882 2.7912 0.8558
H 0.6934 -3.7060 -0.2319
H 1.2962 -2.9152 -1.6896
H -0.4067 -2.7735 -1.2472
H 0.2358 -1.4756 0.8066
H 1.9423 -1.6020 0.3547
H -0.6873 0.9079 1.4240
H -0.0016 2.4993 1.7674
H -1.4824 1.7663 -0.8072
H -0.8719 3.3775 -0.3767

CCSSCN(C)C:

1: C1-C2-S3-S4 -66°; C2-S3-S4-C5 97°; S3-S4-C5-N6 92°; S4-C5-N6-C7 -64° | 0.00
2: C1-C2-S3-S4 -65°; C2-S3-S4-C5 -91°; S3-S4-C5-N6 -93°; S4-C5-N6-C7 -65° | 0.18
3: C1-C2-S3-S4 -56°; C2-S3-S4-C5 -94°; S3-S4-C5-N6 107°; S4-C5-N6-C7 -65° | 0.62
4: C1-C2-S3-S4 -64°; C2-S3-S4-C5 -86°; S3-S4-C5-N6 71°; S4-C5-N6-C7 70° | 0.92
5: C1-C2-S3-S4 179°; C2-S3-S4-C5 86°; S3-S4-C5-N6 -69°; S4-C5-N6-C7 166° | 1.54

CCSSCOC:

1: C1-C2-S3-S4 -65°; C2-S3-S4-C5 -84°; S3-S4-C5-O6 71°; S4-C5-O6-C7 70° | 0.00
2: C1-C2-S3-S4 -177°; C2-S3-S4-C5 -84°; S3-S4-C5-O6 71°; S4-C5-O6-C7 70° | 0.59
3: C1-C2-S3-S4 -80°; C2-S3-S4-C5 94°; S3-S4-C5-O6 -83°; S4-C5-O6-C7 -69° | 0.75
4: C1-C2-S3-S4 -66°; C2-S3-S4-C5 95°; S3-S4-C5-O6 99°; S4-C5-O6-C7 -69° | 1.04
5: C1-C2-S3-S4 66°; C2-S3-S4-C5 91°; S3-S4-C5-O6 98°; S4-C5-O6-C7 -68° | 1.22

17
CCSSCOC conformer 1, 0.00 kcal/mol
C 1.3038 1.1694 -1.7130
C 1.0686 -0.3132 -1.5036
S -0.6063 -0.8589 -1.9521
S -1.7826 0.0984 -0.5967
C -1.6803 -1.0227 0.8350
O -0.4497 -1.0286 1.4935
C -0.1959 0.1697 2.2008
H 2.3191 1.4352 -1.4179
H 0.6096 1.7549 -1.1117
H 1.1620 1.4410 -2.7574
H 1.2515 -0.6178 -0.4756
H 1.7106 -0.9120 -2.1523
H -1.8581 -2.0333 0.4802
H -2.4904 -0.7021 1.5008
H 0.7560 0.0418 2.7063
H -0.1389 1.0238 1.5226
H -0.9792 0.3546 2.9412

17
CCSSCOC conformer 2, 0.59 kcal/mol
C -2.2411 2.0001 0.0200
C -1.3270 0.8383 -0.3320
S 0.0813 1.4916 -1.2795
S 1.1397 -0.1830 -1.7343
C 2.1377 -0.4096 -0.2281
O 1.4235 -0.8192 0.8987
C 0.9621 -2.1533 0.8071
H -3.0980 1.6407 0.5877
H -2.6094 2.4963 -0.8768
H -1.7171 2.7366 0.6274
H -1.8370 0.1010 -0.9493
H -0.9376 0.3534 0.5599
H 2.5969 0.5438 0.0152
H 2.9038 -1.1430 -0.5067
H 0.4609 -2.3776 1.7435
H 0.2617 -2.2728 -0.0217
H 1.7995 -2.8432 0.6687

17
CCSSCOC conformer 3, 0.75 kcal/mol
C -1.5593 1.1153 -0.7603
C -2.2246 -0.2166 -0.4772
S -1.8527 -0.9142 1.1582
S -0.0220 -1.7708 0.9347
C 1.1472 -0.4846 1.4880
O 1.4886 0.4854 0.5471
C 2.2824 -0.0244 -0.5068
H -0.4768 1.0254 -0.7086
H -1.8669 1.8620 -0.0299
H -1.8375 1.4690 -1.7538
H -3.3122 -0.1237 -0.4706
H -1.9622 -0.9705 -1.2174
H 0.6946 0.0264 2.3324
H 2.0301 -1.0479 1.8120
H 2.5289 0.8143 -1.1499
H 3.2033 -0.4674 -0.1171
H 1.7391 -0.7779 -1.0806

17
CCSSCOC conformer 4, 1.04 kcal/mol
C -0.6156 -0.8417 2.1630
C -0.3019 -2.0122 1.2535
S 0.4809 -1.5471 -0.3178
S -0.9914 -0.5086 -1.2645
C -0.6257 1.2425 -0.8648
O 0.0430 1.9355 -1.8666
C 1.3765 1.4984 -2.0483
H -1.0706 -1.1935 3.0891
H -1.3197 -0.1637 1.6820
H 0.2880 -0.2864 2.4101
H -1.1950 -2.5906 1.0237
H 0.4251 -2.6864 1.7102
H -0.0674 1.2390 0.0751
H -1.5902 1.7298 -0.7380
H 1.8305 2.1713 -2.7685
H 1.9286 1.5362 -1.1051
H 1.4049 0.4773 -2.4332